Geometry and vibrations (computed, isolated molecules, Å, at the energy minimum):

N#Cc1ccc(/C(=C\[C@@H]2CO2)C2CC2)cc1, C14H13NO:

Harmonic vibrations (cm^-1): 27, 48, 59, 64, 111, 126, 143, 157, 201, 260, 278, 303, 348, 411, 415, 485, 509, 516, 546, 571, 632, 670, 673, 751, 787, 803, 815, 838, 852, 860, 872, 893, 901, 931, 966, 983, 999, 1028, 1042, 1053, 1086, 1102, 1127, 1132, 1137, 1157, 1171, 1195, 1201, 1206, 1219, 1225, 1254, 1286, 1302, 1333, 1341, 1420, 1436, 1440, 1471, 1514, 1528, 1546, 1598, 1656, 1698, 2280, 3108, 3142, 3154, 3159, 3162, 3174, 3191, 3198, 3204, 3210, 3213, 3233, 3250
Zero-point energy: 146.4 kcal/mol
Entropy at 298.15 K (vibrations below 60 cm^-1 counted as 60): 508.0 J/(mol K)
Rotational constants (GHz): 0.751, 0.325, 0.241

29
N#Cc1ccc(/C(=C\[C@@H]2CO2)C2CC2)cc1
N -1.089 -5.727 1.612
C -0.863 -4.652 1.244
C -0.581 -3.321 0.792
C 0.659 -2.741 1.064
C 0.926 -1.452 0.628
C -0.035 -0.720 -0.078
C 0.264 0.650 -0.563
C 0.809 1.591 0.225
C 1.053 1.456 1.671
C 1.398 2.627 2.480
O 2.408 1.694 2.103
C -0.082 0.903 -1.987
C -0.161 2.282 -2.568
C -1.426 1.508 -2.334
C -1.264 -1.324 -0.363
C -1.544 -2.609 0.074
H 1.405 -3.303 1.606
H 1.892 -1.009 0.824
H 1.086 2.543 -0.209
H 0.580 0.623 2.175
H 1.150 2.637 3.533
H 1.468 3.595 1.997
H 0.249 0.125 -2.665
H 0.030 3.125 -1.923
H 0.175 2.406 -3.586
H -1.957 1.114 -3.186
H -2.043 1.821 -1.504
H -2.008 -0.776 -0.923
H -2.500 -3.065 -0.137

N#Cc1ccc(/C(=C\CC(=O)O)C2CC2)cc1, C14H13NO2:

Harmonic vibrations (cm^-1): 26, 47, 51, 65, 66, 83, 116, 150, 176, 189, 254, 281, 316, 339, 389, 411, 452, 498, 511, 546, 561, 582, 624, 634, 660, 673, 696, 752, 787, 795, 837, 850, 856, 873, 886, 914, 924, 958, 984, 1010, 1035, 1044, 1052, 1083, 1098, 1129, 1137, 1159, 1163, 1198, 1205, 1212, 1224, 1229, 1273, 1303, 1307, 1338, 1372, 1410, 1424, 1436, 1465, 1471, 1515, 1546, 1598, 1656, 1708, 1813, 2279, 3057, 3103, 3142, 3153, 3159, 3175, 3189, 3197, 3208, 3212, 3233, 3249, 3768
Zero-point energy: 149.5 kcal/mol
Entropy at 298.15 K (vibrations below 60 cm^-1 counted as 60): 535.8 J/(mol K)
Rotational constants (GHz): 0.537, 0.322, 0.216

30
N#Cc1ccc(/C(=C\CC(=O)O)C2CC2)cc1
N -5.547 -0.494 2.172
C -4.478 -0.464 1.726
C -3.154 -0.432 1.176
C -2.794 0.572 0.276
C -1.510 0.598 -0.249
C -0.568 -0.369 0.117
C 0.799 -0.343 -0.461
C 1.579 0.745 -0.414
C 1.274 2.016 0.315
C 0.903 3.156 -0.601
O 0.440 3.051 -1.706
O 1.118 4.350 -0.013
C 1.234 -1.615 -1.099
C 2.668 -1.913 -1.414
C 1.993 -2.641 -0.287
C -0.950 -1.383 1.001
C -2.228 -1.414 1.536
H -3.520 1.318 -0.012
H -1.232 1.359 -0.966
H 2.535 0.711 -0.920
H 2.127 2.332 0.915
H 0.436 1.890 1.003
H 0.817 5.019 -0.640
H 0.507 -2.033 -1.784
H 3.417 -1.182 -1.151
H 2.870 -2.460 -2.321
H 1.742 -3.682 -0.420
H 2.275 -2.356 0.716
H -0.237 -2.147 1.276
H -2.517 -2.191 2.228

N#Cc1ccc(/C(=C\CCl)C2CC2)cc1, C13H12ClN:

Harmonic vibrations (cm^-1): 32, 40, 56, 60, 106, 120, 137, 174, 190, 280, 298, 340, 377, 408, 427, 475, 531, 546, 592, 618, 628, 684, 713, 757, 781, 798, 837, 859, 861, 867, 892, 923, 930, 979, 994, 1030, 1043, 1056, 1084, 1095, 1124, 1133, 1149, 1193, 1201, 1206, 1220, 1230, 1265, 1291, 1298, 1334, 1395, 1413, 1430, 1471, 1494, 1512, 1545, 1598, 1656, 1696, 2281, 3100, 3148, 3154, 3157, 3170, 3172, 3189, 3192, 3210, 3211, 3237, 3250
Zero-point energy: 134.3 kcal/mol
Entropy at 298.15 K (vibrations below 60 cm^-1 counted as 60): 503.7 J/(mol K)
Rotational constants (GHz): 0.640, 0.366, 0.262

27
N#Cc1ccc(/C(=C\CCl)C2CC2)cc1
N -2.564 -3.619 3.314
C -2.052 -2.833 2.634
C -1.419 -1.863 1.787
C -0.262 -1.213 2.216
C 0.345 -0.276 1.391
C -0.191 0.022 0.136
C 0.466 1.037 -0.730
C 0.330 2.348 -0.482
C -0.480 2.915 0.627
Cl 0.593 3.514 1.948
C 1.323 0.568 -1.844
C 2.225 -0.631 -1.663
C 1.051 -0.718 -2.586
C -1.351 -0.635 -0.281
C -1.967 -1.571 0.537
H 0.151 -1.438 3.188
H 1.234 0.243 1.722
H 0.858 3.058 -1.107
H -1.138 2.181 1.079
H -1.055 3.779 0.309
H 1.731 1.372 -2.441
H 3.215 -0.571 -2.088
H 2.157 -1.162 -0.725
H 0.216 -1.322 -2.267
H 1.233 -0.713 -3.650
H -1.781 -0.397 -1.244
H -2.869 -2.073 0.218